# Electron affinities of radicals, calculated (gas phase, 298.15 K, from a machine-learned potential, ±0.5 kcal/mol)

radical: anion; electron affinity (kcal/mol)
[CH2]C(=O)c1cnn(C(N)=O)n1: [CH2-]C(=O)c1cnn(C(N)=O)n1; 55.5
[CH2]C(=O)c1cncnn1: [CH2-]C(=O)c1cncnn1; 57.7
[CH2]C(=O)c1cnn[nH]1: [CH2-]C(=O)c1cnn[nH]1; 61.2
CC(=O)c1cnn(C([NH])=O)n1: CC(=O)c1cnn(C([NH-])=O)n1; 89.1
CC(=O)C1=CN=N[N]1: CC(=O)c1cnn[n-]1; 93.3